# Reaction thermochemistry, calculated (isolated molecules, 298.15 K, machine-learned potential, ±0.03 eV)

reaction: type; reaction enthalpy (eV)
CC(O)C1NCCC1N = CC(=O)C1NCCC1N + [H][H]: reverse of the hydrogenation of the C=O bond; 0.647
NC1CCNC1C(=O)CCl + Cl = CC(=O)C1NCCC1N + ClCl: reverse of the chlorination of a saturated carbon; 1.018
CC(O)(C#N)C1NCCC1N = CC(=O)C1NCCC1N + C#N: reverse of the addition of hydrogen cyanide to the carbonyl group; 0.573
CC(=NO)C1NCCC1N + O = CC(=O)C1NCCC1N + NO: reverse of the oxime formation; 0.427
C=CC1CCC1C#N + O = N#CC1CCC1CCO: reverse of the loss of water; -0.418
CC(C#N)C(C)CCO = N#CC1CCC1CCO + [H][H]: reverse of the opening of the four-membered ring with hydrogen; 1.430
C#N + CC1CCC1CCO = N#CC1CCC1CCO + C: reverse of the exchange of groups with methane; -0.491
CCC(CC#N)CCO = N#CC1CCC1CCO + [H][H]: reverse of the opening of the four-membered ring with hydrogen; 1.359
ClC1CC1CSCBr + Cl = BrCSCC1CC1 + ClCl: reverse of the chlorination of a saturated carbon; 1.178
NCSCC1CC1 + Br = BrCSCC1CC1 + N: reverse of the exchange of bromine for amino; -0.179
CCCCSCBr = BrCSCC1CC1 + [H][H]: reverse of the opening of the three-membered ring with hydrogen; 1.527
ClC1(CSCBr)CC1 + Cl = BrCSCC1CC1 + ClCl: reverse of the chlorination of a saturated carbon; 1.258
ClC1CC2CC2CCN1 + Cl = C1CC2CC2CCN1 + ClCl: reverse of the chlorination of a saturated carbon; 1.607
ClC12CCNCCC1C2 + Cl = C1CC2CC2CCN1 + ClCl: reverse of the chlorination of a saturated carbon; 1.308
C1CCCNCCC1 = C1CC2CC2CCN1 + [H][H]: reverse of the opening of the three-membered ring with hydrogen; 1.238
CC1CCCNCC1 = C1CC2CC2CCN1 + [H][H]: reverse of the opening of the three-membered ring with hydrogen; 1.496
C#Cc1nc(C)nn1CCl + Cl = C#Cc1nc(C)nn1C + ClCl: reverse of the chlorination of a saturated carbon; 1.137
C#Cc1nc(CCl)nn1C + Cl = C#Cc1nc(C)nn1C + ClCl: reverse of the chlorination of a saturated carbon; 1.083
N#Cc1nc(F)ncc1[N+](=O)[O-] + O = N#Cc1ccnc(F)n1 + O[N+](=O)[O-]: reverse of the nitration of the aromatic ring with nitric acid; 0.808
NC(=O)c1ccnc(F)n1 = N#Cc1ccnc(F)n1 + O: reverse of the addition of water to the C≡N bond; 1.154
N#Cc1cc(Cl)nc(F)n1 + Cl = N#Cc1ccnc(F)n1 + ClCl: reverse of the chlorination of the aromatic ring; 1.251
O=[N+]([O-])c1nsc2c1CNCC2 + O = c1nsc2c1CNCC2 + O[N+](=O)[O-]: reverse of the nitration of the aromatic ring with nitric acid; 1.190
ClC1Cc2sncc2CN1 + Cl = c1nsc2c1CNCC2 + ClCl: reverse of the chlorination of a saturated carbon; 1.347
Clc1nsc2c1CNCC2 + Cl = c1nsc2c1CNCC2 + ClCl: reverse of the chlorination of the aromatic ring; 1.320
ClC1CNCc2cnsc21 + Cl = c1nsc2c1CNCC2 + ClCl: reverse of the chlorination of a saturated carbon; 1.295
OCC=NCOCCl + Cl = COCN=CCO + ClCl: reverse of the chlorination of a saturated carbon; 1.342
COCN=CC(O)Cl + Cl = COCN=CCO + ClCl: reverse of the chlorination of a saturated carbon; 1.413
COCNCCO = COCN=CCO + [H][H]: reverse of the hydrogenation of the C=N bond; 0.990
CC=NCOC + CO = COCN=CCO + C: reverse of the exchange of groups with methane; -0.313